**Conformers, computed (isolated molecules, atoms numbered as in the SMILES, hydrogens last, machine-learned potential, ±0.1 kcal/mol)**

O=C(/C=C/[C@@H](O)c1ccco1)B(O)O

{"conformer": "1", "shape": "O1-C2-C3-C4 -179°; C3-C4-C5-O6 127°; C4-C5-O6-H18 -54°; C4-C5-C7-C8 -107°; O1-C2-B12-O13 -179°; hydrogen bond O14-H···O1 2.15 Å", "relative_energy_kcal_per_mol": 0.00}
{"conformer": "2", "shape": "O1-C2-C3-C4 -1°; C3-C4-C5-O6 -134°; C4-C5-O6-H18 70°; C4-C5-C7-C8 109°; O1-C2-B12-O13 -179°; hydrogen bond O14-H···O1 2.26 Å", "relative_energy_kcal_per_mol": 0.66}
{"conformer": "3", "shape": "O1-C2-C3-C4 -4°; C3-C4-C5-O6 124°; C4-C5-O6-H18 166°; C4-C5-C7-C8 127°; O1-C2-B12-O13 180°; hydrogen bond O14-H···O1 2.25 Å", "relative_energy_kcal_per_mol": 1.41}
{"conformer": "4", "shape": "O1-C2-C3-C4 -1°; C3-C4-C5-O6 177°; C4-C5-O6-H18 174°; C4-C5-C7-C8 124°; O1-C2-B12-O13 0°; hydrogen bond O13-H···O1 2.25 Å", "relative_energy_kcal_per_mol": 2.44}
{"conformer": "5", "shape": "O1-C2-C3-C4 -155°; C3-C4-C5-O6 134°; C4-C5-O6-H18 172°; C4-C5-C7-C8 -97°; O1-C2-B12-O13 18°; hydrogen bond O13-H···O1 2.27 Å", "relative_energy_kcal_per_mol": 3.49}

O=C(/C=C\[C@@H](O)c1ccco1)B(O)O

{"conformer": "1", "shape": "O1-C2-C3-C4 -18°; C3-C4-C5-O6 74°; C4-C5-O6-H18 -71°; C4-C5-C7-C8 129°; O1-C2-B12-O13 -177°; hydrogen bond O6-H···O1 2.01 Å; hydrogen bond O14-H···O1 2.27 Å", "relative_energy_kcal_per_mol": 0.00}
{"conformer": "2", "shape": "O1-C2-C3-C4 6°; C3-C4-C5-O6 -39°; C4-C5-O6-H18 54°; C4-C5-C7-C8 121°; O1-C2-B12-O13 -1°; hydrogen bond O6-H···O1 1.76 Å; hydrogen bond O13-H···O1 2.24 Å", "relative_energy_kcal_per_mol": 0.46}
{"conformer": "3", "shape": "O1-C2-C3-C4 6°; C3-C4-C5-O6 154°; C4-C5-O6-H18 172°; C4-C5-C7-C8 121°; O1-C2-B12-O13 -1°; hydrogen bond O13-H···O1 2.24 Å", "relative_energy_kcal_per_mol": 0.53}
{"conformer": "4", "shape": "O1-C2-C3-C4 -20°; C3-C4-C5-O6 -28°; C4-C5-O6-H18 63°; C4-C5-C7-C8 -32°; O1-C2-B12-O13 175°; hydrogen bond O6-H···O1 1.85 Å; hydrogen bond O14-H···O1 2.23 Å", "relative_energy_kcal_per_mol": 4.10}

O=C(/C=C/[C@@H](O)c1ccco1)C1CCC1

{"conformer": "1", "shape": "O1-C2-C3-C4 4°; C3-C4-C5-O6 -2°; C4-C5-O6-H19 173°; C4-C5-C7-C8 -7°; O1-C2-C12-C13 2°", "relative_energy_kcal_per_mol": 0.00}
{"conformer": "2", "shape": "O1-C2-C3-C4 178°; C3-C4-C5-O6 -6°; C4-C5-O6-H19 173°; C4-C5-C7-C8 -14°; O1-C2-C12-C13 0°", "relative_energy_kcal_per_mol": 0.16}
{"conformer": "3", "shape": "O1-C2-C3-C4 178°; C3-C4-C5-O6 0°; C4-C5-O6-H19 72°; C4-C5-C7-C8 119°; O1-C2-C12-C13 -103°", "relative_energy_kcal_per_mol": 0.47}
{"conformer": "4", "shape": "O1-C2-C3-C4 179°; C3-C4-C5-O6 1°; C4-C5-O6-H19 72°; C4-C5-C7-C8 118°; O1-C2-C12-C13 1°", "relative_energy_kcal_per_mol": 0.55}
{"conformer": "5", "shape": "O1-C2-C3-C4 -178°; C3-C4-C5-O6 -132°; C4-C5-O6-H19 72°; C4-C5-C7-C8 109°; O1-C2-C12-C13 -1°", "relative_energy_kcal_per_mol": 0.61}